Relaxed molecules, calculated positions (nm). Atoms in the order of the SMILES, hydrogens last

C#C[C@H]1CCC=C[C@@H]1S

atom x y z
C1 0.0753 -0.0897 -0.2736
C2 0.0772 -0.0209 -0.1746
C3 0.0789 0.0611 -0.0531
C4 -0.0590 0.1225 -0.0266
C5 -0.1639 0.0139 -0.0070
C6 -0.1158 -0.0940 0.0854
C7 0.0124 -0.1112 0.1186
C8 0.1229 -0.0244 0.0673
S9 0.1937 0.0759 0.2027
H10 0.0742 -0.1497 -0.3612
H11 0.1520 0.1408 -0.0666
H12 -0.0516 0.1839 0.0633
H13 -0.0865 0.1882 -0.1089
H14 -0.1898 -0.0307 -0.1034
H15 -0.2558 0.0576 0.0323
H16 -0.1897 -0.1622 0.1256
H17 0.0409 -0.1900 0.1873
H18 0.2072 -0.0866 0.0368
H19 0.0771 0.1153 0.2552

O=C(O)c1cccnc1Cc1ccccc1

atom x y z
O1 0.2224 -0.1185 -0.0914
C2 0.2307 -0.0114 -0.0368
O3 0.3284 0.0152 0.0525
C4 0.1416 0.1055 -0.0581
C5 0.1863 0.2322 -0.0214
C6 0.1050 0.3421 -0.0436
C7 -0.0191 0.3202 -0.1015
N8 -0.0643 0.1995 -0.1361
C9 0.0135 0.0926 -0.1155
C10 -0.0497 -0.0396 -0.1505
C11 -0.0996 -0.1107 -0.0265
C12 -0.0535 -0.2377 0.0072
C13 -0.1005 -0.3020 0.1214
C14 -0.1937 -0.2396 0.2034
C15 -0.2401 -0.1125 0.1704
C16 -0.1934 -0.0487 0.0563
H17 0.3813 -0.0654 0.0578
H18 0.2838 0.2434 0.0234
H19 0.1367 0.4418 -0.0170
H20 -0.0860 0.4029 -0.1213
H21 -0.1336 -0.0168 -0.2160
H22 0.0206 -0.1033 -0.2031
H23 0.0202 -0.2856 -0.0558
H24 -0.0640 -0.4007 0.1461
H25 -0.2299 -0.2894 0.2922
H26 -0.3129 -0.0634 0.2336
H27 -0.2299 0.0499 0.0306

O=C(CCl)OC(=O)COc1ccccc1

atom x y z
O1 0.0717 -0.1285 -0.2967
C2 -0.0217 -0.0838 -0.2380
C3 -0.1424 -0.1561 -0.1848
Cl4 -0.1386 -0.3281 -0.2210
O5 -0.0374 0.0503 -0.2113
C6 0.0767 0.1271 -0.1959
O7 0.0809 0.2376 -0.2394
C8 0.1873 0.0636 -0.1129
O9 0.1418 -0.0372 -0.0264
C10 0.0639 0.0008 0.0800
C11 0.0173 -0.1041 0.1591
C12 -0.0639 -0.0772 0.2680
C13 -0.0994 0.0540 0.2988
C14 -0.0524 0.1575 0.2195
C15 0.0296 0.1323 0.1095
H16 -0.2320 -0.1122 -0.2279
H17 -0.1453 -0.1422 -0.0769
H18 0.2380 0.1442 -0.0600
H19 0.2573 0.0159 -0.1810
H20 0.0464 -0.2051 0.1336
H21 -0.0997 -0.1589 0.3289
H22 -0.1630 0.0749 0.3835
H23 -0.0791 0.2598 0.2422
H24 0.0641 0.2151 0.0493